# Conformers (computed, isolated molecules, atoms numbered as in the SMILES, hydrogens last, from a machine-learned potential, ±0.4 kJ/mol)

## Cc1ccc([C@@H]2C[C@@H]2/C=C\F)cc1

{"conformer": "1", "shape": "C4-C5-C6-C7 142°; C7-C8-C9-C10 146°", "relative_energy_kj_per_mol": 0.0}
{"conformer": "2", "shape": "C4-C5-C6-C7 141°; C7-C8-C9-C10 145°", "relative_energy_kj_per_mol": 0.0}
{"conformer": "3", "shape": "C4-C5-C6-C7 -29°; C7-C8-C9-C10 144°", "relative_energy_kj_per_mol": 0.1}

## Cc1ccc([C@@H]2C[C@H]2/C=C/F)cc1

{"conformer": "1", "shape": "C4-C5-C6-C7 137°; C7-C8-C9-C10 -25°", "relative_energy_kj_per_mol": 0.0}
{"conformer": "2", "shape": "C4-C5-C6-C7 132°; C7-C8-C9-C10 98°", "relative_energy_kj_per_mol": 0.2}
{"conformer": "3", "shape": "C4-C5-C6-C7 119°; C7-C8-C9-C10 -27°", "relative_energy_kj_per_mol": 0.2}

## Cc1ccc([C@@H]2C[C@H]2/C=C\F)cc1

{"conformer": "1", "shape": "C4-C5-C6-C7 123°; C7-C8-C9-C10 -147°", "relative_energy_kj_per_mol": 0.0}
{"conformer": "2", "shape": "C4-C5-C6-C7 -149°; C7-C8-C9-C10 -31°", "relative_energy_kj_per_mol": 3.4}
{"conformer": "3", "shape": "C4-C5-C6-C7 -53°; C7-C8-C9-C10 35°", "relative_energy_kj_per_mol": 6.8}

## Cc1ccc([C@@H]2C[C@@H]2/C=C/OC(F)(F)F)cc1

{"conformer": "1", "shape": "C4-C5-C6-C7 145°; C7-C8-C9-C10 145°; C9-C10-O11-C12 -170°; C10-O11-C12-F13 179°", "relative_energy_kj_per_mol": 0.0}
{"conformer": "2", "shape": "C4-C5-C6-C7 -39°; C7-C8-C9-C10 147°; C9-C10-O11-C12 158°; C10-O11-C12-F13 179°", "relative_energy_kj_per_mol": 0.2}
{"conformer": "3", "shape": "C4-C5-C6-C7 -42°; C7-C8-C9-C10 148°; C9-C10-O11-C12 173°; C10-O11-C12-F13 179°", "relative_energy_kj_per_mol": 0.3}
{"conformer": "4", "shape": "C4-C5-C6-C7 141°; C7-C8-C9-C10 145°; C9-C10-O11-C12 -6°; C10-O11-C12-F13 64°", "relative_energy_kj_per_mol": 4.5}
{"conformer": "5", "shape": "C4-C5-C6-C7 153°; C7-C8-C9-C10 -1°; C9-C10-O11-C12 139°; C10-O11-C12-F13 58°", "relative_energy_kj_per_mol": 4.5}

## Cc1ccc([C@@H]2C[C@@H]2/C=C\OC(F)(F)F)cc1

{"conformer": "1", "shape": "C4-C5-C6-C7 -35°; C7-C8-C9-C10 144°; C9-C10-O11-C12 161°; C10-O11-C12-F13 60°", "relative_energy_kj_per_mol": 0.0}
{"conformer": "2", "shape": "C4-C5-C6-C7 151°; C7-C8-C9-C10 145°; C9-C10-O11-C12 -169°; C10-O11-C12-F13 60°", "relative_energy_kj_per_mol": 0.2}
{"conformer": "3", "shape": "C4-C5-C6-C7 146°; C7-C8-C9-C10 146°; C9-C10-O11-C12 -172°; C10-O11-C12-F13 180°", "relative_energy_kj_per_mol": 0.2}
{"conformer": "4", "shape": "C4-C5-C6-C7 148°; C7-C8-C9-C10 147°; C9-C10-O11-C12 154°; C10-O11-C12-F13 59°", "relative_energy_kj_per_mol": 0.3}
{"conformer": "5", "shape": "C4-C5-C6-C7 147°; C7-C8-C9-C10 148°; C9-C10-O11-C12 143°; C10-O11-C12-F13 179°", "relative_energy_kj_per_mol": 0.6}

## Cc1ccc([C@@H]2C[C@@H]2/C=C\[S@@](C)=O)cc1

{"conformer": "1", "shape": "C4-C5-C6-C7 -33°; C7-C8-C9-C10 148°; C9-C10-S11-C12 120°", "relative_energy_kj_per_mol": 0.0}
{"conformer": "2", "shape": "C4-C5-C6-C7 149°; C7-C8-C9-C10 148°; C9-C10-S11-C12 120°", "relative_energy_kj_per_mol": 0.0}
{"conformer": "3", "shape": "C4-C5-C6-C7 -32°; C7-C8-C9-C10 149°; C9-C10-S11-C12 118°", "relative_energy_kj_per_mol": 0.1}
{"conformer": "4", "shape": "C4-C5-C6-C7 -34°; C7-C8-C9-C10 149°; C9-C10-S11-C12 119°", "relative_energy_kj_per_mol": 0.2}